Bonds broken and formed, computed (isolated molecules, 298.15 K, bond dissociation enthalpies in kcal/mol, ±0.4 kcal/mol):

CCC=[N+]=[N-] + chlorine, ClCl → hydrogen chloride, Cl + [N-]=[N+]=CCCCl; broken H-C in CCC=[N+]=[N-] 101.7, Cl-Cl in chlorine, ClCl 57.8; formed H-Cl in hydrogen chloride, Cl 103.0, C-Cl in [N-]=[N+]=CCCCl 85.2; ΔH 159.5 - 188.2 = -28.7 kcal/mol